Isomers, calculated (gas phase, 298.15 K)

**C12H21F3N2O2 (±1.2 kJ/mol)**

isomer	enthalpy above the lowest of these (kJ/mol)
CN(C)[C@@H]1CC[C@H](CC(F)(F)F)CC[C@@H]1NC(=O)O	10
CN(C)[C@@H]1CC[C@@H](CC(F)(F)F)CC[C@@H]1NC(=O)O	9
CN(C)[C@@H]1CC[C@@H](CC(F)(F)F)CC[C@H]1NC(=O)O	0
CN(C)[C@@H]1CC[C@H](CC(F)(F)F)CC[C@H]1NC(=O)O	0

**C7H14S (±0.8 kJ/mol)**

isomer	enthalpy above the lowest of these (kJ/mol)
CS/C=C(/C)C(C)C	1
CS/C=C(\C)C(C)C	0

**C7H10N2O (±0.8 kJ/mol)**

isomer	enthalpy above the lowest of these (kJ/mol)
N#CC[C@@H](C=O)/C=C\CN	1
N#CC[C@@H](C=O)/C=C/CN	0

**C8H15NO2 (±2 kJ/mol)**

isomer	enthalpy above the lowest of these (kJ/mol)
COC/C(CC1CCC1)=N/O	196
NCC(=O)C[C@@H](O)C1CCC1	4
C1C[C@@H]2COCN[C@H]2CCO1	0

**C9H14O2SSi (±2 kJ/mol)**

isomer	enthalpy above the lowest of these (kJ/mol)
CS(=O)(=O)[SiH2]CCc1ccccc1	189
Cc1ccc(CO[SiH2][S@@](C)=O)cc1	138
COC(=O)c1ccc([Si](C)(C)C)s1	32
C[Si](C)(C)c1ccc(CC(=O)O)s1	0

**C14H12N6O3 (±4 kJ/mol)**

isomer	enthalpy above the lowest of these (kJ/mol)
O=C(CN1CC1)c1cnc(C(=O)Oc2ccc3nn[nH]c3c2)[nH]1	102
CC(=O)Nc1cc(Oc2nnc[nH]2)cc2nnc(C(C)=O)cc12	21
CCc1cnc2c(C(N)=O)cc(C(=O)Nc3cnon3)cc2n1	0

**C15H23N5OS (±1.3 kJ/mol)**

isomer	enthalpy above the lowest of these (kJ/mol)
C=C[C@@]1(C(N)=O)[C@@H](/N=C\c2ccn[nH]2)SCN[C@]1(C)C(C)C	41
C=C[C@@]1(C(N)=O)[C@@H](/N=C\c2ccn[nH]2)SCN[C@@]1(C)C(C)C	27
C=C[C@@]1(C(N)=O)[C@@H](/N=C/c2ccn[nH]2)SCN[C@]1(C)C(C)C	12
C=C[C@@]1(C(N)=O)[C@@H](/N=C/c2ccn[nH]2)SCN[C@@]1(C)C(C)C	0

**C14H18N4O (±1.2 kJ/mol)**

isomer	enthalpy above the lowest of these (kJ/mol)
C#C[C@@]12[C@@H](NN)C[C@H]1[C@H](Cc1cnc[nH]1)[C@@H]2C(C)=O	3
C#C[C@@]12[C@@H](NN)C[C@H]1[C@@H](Cc1cnc[nH]1)[C@H]2C(C)=O	0